Molecules heated until they break, 1.5 ps at each temperature, calculated

| SMILES | first breaks at (K) | bonds broken | pieces |
| --- | --- | --- | --- |
| CC(C)(C)C12CC([SiH](C(=O)O)C(=O)Oc3ccc([N+](=O)[O-])cc3)(C1)C2 | 2500 | C–O and C–Si | C16H21NO5Si and CO (carbon monoxide) |
| CC(C)(NNCSSC#CS)c1ccc(N=[N+]=[N-])cc1 | 3200 | C~C, C–H and N=N | C12H15N3S3 and N2 (nitrogen) |
| FC(F)(F)C(F)(F)SC=CC1CC12CC2C=CSC(F)(F)C(F)(F)F | 2500 | 2 C–C and C–S | C11H10F5S2 and C2F5 |
| ONc1ccc(N(c2ccc(NO)cc2)c2ccc(NO)cc2)cc1 | 2500 | N–O | C18H17N4O2 and HO |
| ClC=CB1NB(OO[SiH2]CBr)NBN1OO[SiH2]Cl | 1800 | O–O | C3H9B3BrClN3O3Si and SiH2ClO |
| C=CNC(F)(F)C12CC(C(F)(F)F)(C1)C2 | 4000 | 2 C–C and C–H | C9H9F5N and H |
| CC12CC(NN[SiH]3O[SiH2]O[SiH](NNC45CC(C)(C4)C5)O3)(C1)C2 | 3200 | 3 C–C, C–N, 2 N–H, N–N and N–Si | C6H11N, C6H9, Si3H5NO3, N2 and H |
| C1CCC(OC23C4C5C2C2(OC6CCCCC6)C3C4(OC3CCCCC3)C52OC2CCCCC2)CC1 | 3200 | 6 C–C, 3 C–H and 3 C–O | C14H15O3, C6H11, C6H10, C4H6O, C2H4 (ethylene) and 2 H |